Conformers, computed (gas phase, atoms numbered as in the SMILES, hydrogens last, ±0.1 kcal/mol):

**C#CC[C@@H]1C[C@@H]1/C=C/C**

conformer: shape | ΔE (kcal/mol)
1: C2-C3-C4-C5 154°; C5-C6-C7-C8 24° | 0.00
2: C2-C3-C4-C5 -82°; C5-C6-C7-C8 21° | 0.32
3: C2-C3-C4-C5 164°; C5-C6-C7-C8 -124° | 1.34

**C#CC[C@@H]1C[C@@H]1/C=C\C**

1: C2-C3-C4-C5 155°; C5-C6-C7-C8 -168° | 0.00
2: C2-C3-C4-C5 156°; C5-C6-C7-C8 58° | 0.40
3: C2-C3-C4-C5 -87°; C5-C6-C7-C8 -151° | 0.52
4: C2-C3-C4-C5 -85°; C5-C6-C7-C8 55° | 0.88
5: C2-C3-C4-C5 -83°; C5-C6-C7-C8 48° | 0.89

**C#CC[C@@H]1C[C@H]1/C=C/C**

1: C2-C3-C4-C5 36°; C5-C6-C7-C8 -21° | 0.00
2: C2-C3-C4-C5 37°; C5-C6-C7-C8 94° | 0.27
3: C2-C3-C4-C5 155°; C5-C6-C7-C8 99° | 0.41
4: C2-C3-C4-C5 35°; C5-C6-C7-C8 29° | 0.69
5: C2-C3-C4-C5 -84°; C5-C6-C7-C8 36° | 1.12

**C#CC[C@@H]1C[C@H]1/C=C\C**

1: C2-C3-C4-C5 152°; C5-C6-C7-C8 -148° | 0.00
2: C2-C3-C4-C5 -86°; C5-C6-C7-C8 -148° | 0.04
3: C2-C3-C4-C5 35°; C5-C6-C7-C8 147° | 1.19
4: C2-C3-C4-C5 154°; C5-C6-C7-C8 -55° | 1.51
5: C2-C3-C4-C5 -84°; C5-C6-C7-C8 142° | 1.61

**C#CC[C@@H]1C[C@@H]1/C=C/C(C)(C)C**

1: C2-C3-C4-C5 151°; C5-C6-C7-C8 20°; C7-C8-C9-C10 -123° | 0.00
2: C2-C3-C4-C5 153°; C5-C6-C7-C8 22°; C7-C8-C9-C10 121° | 0.00
3: C2-C3-C4-C5 -89°; C5-C6-C7-C8 151°; C7-C8-C9-C10 120° | 0.35
4: C2-C3-C4-C5 -82°; C5-C6-C7-C8 20°; C7-C8-C9-C10 121° | 0.50
5: C2-C3-C4-C5 159°; C5-C6-C7-C8 -145°; C7-C8-C9-C10 -1° | 1.52

**C#CC[C@@H]1C[C@@H]1/C=C\C(C)(C)C**

1: C2-C3-C4-C5 159°; C5-C6-C7-C8 -175°; C7-C8-C9-C10 -1° | 0.00
2: C2-C3-C4-C5 -88°; C5-C6-C7-C8 -163°; C7-C8-C9-C10 -5° | 0.78
3: C2-C3-C4-C5 -87°; C5-C6-C7-C8 -169°; C7-C8-C9-C10 120° | 0.80
4: C2-C3-C4-C5 154°; C5-C6-C7-C8 76°; C7-C8-C9-C10 32° | 1.22
5: C2-C3-C4-C5 154°; C5-C6-C7-C8 88°; C7-C8-C9-C10 -135° | 1.55